**Bonds broken and formed, calculated (isolated molecules, 298.15 K, bond dissociation enthalpies in kcal/mol, from a machine-learned potential, ±0.5 kcal/mol)**

C#CCCC(C)S + CCl → CC(C)S + C#CCCCl: ΔH -0.4 kcal/mol
  broken: C-C in C#CCCC(C)S 84.9, C-Cl in CCl 83.6
  formed: C-C in CC(C)S 83.7, C-Cl in C#CCCCl 85.2